Conformers, computed (isolated molecules, atoms numbered as in the SMILES, hydrogens last, machine-learned potential, ±0.4 kJ/mol)

C=C[C@H](OC(=O)CCl)[C@@H]1CO1

conformer	shape	energy above the lowest (kJ/mol)
1	C1-C2-C3-O4 6°; C2-C3-O4-C5 89°; C3-O4-C5-O6 2°; O4-C5-C7-Cl8 72°; C2-C3-C9-C10 -90°	0.0
2	C1-C2-C3-O4 -115°; C2-C3-O4-C5 87°; C3-O4-C5-O6 1°; O4-C5-C7-Cl8 -178°; C2-C3-C9-C10 -94°	1.2
3	C1-C2-C3-O4 -118°; C2-C3-O4-C5 85°; C3-O4-C5-O6 5°; O4-C5-C7-Cl8 73°; C2-C3-C9-C10 -93°	1.2
4	C1-C2-C3-O4 127°; C2-C3-O4-C5 82°; C3-O4-C5-O6 -2°; O4-C5-C7-Cl8 -179°; C2-C3-C9-C10 -93°	3.5
5	C1-C2-C3-O4 129°; C2-C3-O4-C5 82°; C3-O4-C5-O6 2°; O4-C5-C7-Cl8 80°; C2-C3-C9-C10 -93°	4.0

CO[C@H]1CN([N+](=O)[O-])CCO1

conformer	shape	energy above the lowest (kJ/mol)
1	C1-O2-C3-C4 176°; C4-N5-N6-O7 151°	0.0
2	C1-O2-C3-C4 173°; C4-N5-N6-O7 158°	0.4
3	C1-O2-C3-C4 172°; C4-N5-N6-O7 -159°	2.8
4	C1-O2-C3-C4 77°; C4-N5-N6-O7 153°	7.7
5	C1-O2-C3-C4 173°; C4-N5-N6-O7 159°	10.2

C=C(C)C(=N)CCl

conformer	shape	energy above the lowest (kJ/mol)
1	C1-C2-C4-N5 180°; C2-C4-C6-Cl7 -180°	0.0
2	C1-C2-C4-N5 -177°; C2-C4-C6-Cl7 72°	6.9
3	C1-C2-C4-N5 179°; C2-C4-C6-Cl7 -75°	8.0
4	C1-C2-C4-N5 -41°; C2-C4-C6-Cl7 -59°	11.3
5	C1-C2-C4-N5 -28°; C2-C4-C6-Cl7 -178°	13.4

C#CC[C@H](C[C@H](C)CCl)n1ncnn1

conformer	shape	energy above the lowest (kJ/mol)
1	C2-C3-C4-C5 -178°; C3-C4-C5-C6 -177°; C4-C5-C6-C7 -60°; C5-C6-C8-Cl9 63°; C3-C4-N10-N11 -124°	0.0
2	C2-C3-C4-C5 -64°; C3-C4-C5-C6 177°; C4-C5-C6-C7 78°; C5-C6-C8-Cl9 -55°; C3-C4-N10-N11 60°	0.1
3	C2-C3-C4-C5 -178°; C3-C4-C5-C6 -177°; C4-C5-C6-C7 -60°; C5-C6-C8-Cl9 -172°; C3-C4-N10-N11 60°	0.4
4	C2-C3-C4-C5 -66°; C3-C4-C5-C6 153°; C4-C5-C6-C7 -176°; C5-C6-C8-Cl9 59°; C3-C4-N10-N11 58°	1.1
5	C2-C3-C4-C5 -65°; C3-C4-C5-C6 -178°; C4-C5-C6-C7 -60°; C5-C6-C8-Cl9 -63°; C3-C4-N10-N11 -124°	1.9

C#CC[C@H](C[C@@H](C)CCl)n1ncnn1

conformer	shape	energy above the lowest (kJ/mol)
1	C2-C3-C4-C5 -178°; C3-C4-C5-C6 -177°; C4-C5-C6-C7 -178°; C5-C6-C8-Cl9 -56°; C3-C4-N10-N11 57°	0.0
2	C2-C3-C4-C5 56°; C3-C4-C5-C6 178°; C4-C5-C6-C7 -176°; C5-C6-C8-Cl9 -56°; C3-C4-N10-N11 83°	6.9
3	C2-C3-C4-C5 -67°; C3-C4-C5-C6 167°; C4-C5-C6-C7 70°; C5-C6-C8-Cl9 -63°; C3-C4-N10-N11 68°	9.8
4	C2-C3-C4-C5 179°; C3-C4-C5-C6 175°; C4-C5-C6-C7 137°; C5-C6-C8-Cl9 57°; C3-C4-N10-N11 60°	11.1
5	C2-C3-C4-C5 179°; C3-C4-C5-C6 64°; C4-C5-C6-C7 59°; C5-C6-C8-Cl9 64°; C3-C4-N10-N11 55°	11.7

CO[C@]1(NN)C[C@H](C)C[C@@H](C(C)=O)O1

conformer	shape	energy above the lowest (kJ/mol)
1	C1-O2-C3-N4 61°; O2-C3-N4-N5 64°; C3-N4-N5-H19 -82°; C9-C10-C11-C12 -83°; O2 on C3 axial; N4 on C3 equatorial; C8 on C7 axial; C11 on C10 equatorial	0.0
2	C1-O2-C3-N4 60°; O2-C3-N4-N5 64°; C3-N4-N5-H19 -82°; C9-C10-C11-C12 -73°; O2 on C3 axial; N4 on C3 equatorial; C8 on C7 axial; C11 on C10 equatorial	0.3
3	C1-O2-C3-N4 -53°; O2-C3-N4-N5 -63°; C3-N4-N5-H19 83°; C9-C10-C11-C12 153°	2.1
4	C1-O2-C3-N4 63°; O2-C3-N4-N5 59°; C3-N4-N5-H19 22°; C9-C10-C11-C12 -172°; O2 on C3 equatorial; N4 on C3 axial; C8 on C7 equatorial; C11 on C10 axial	3.6
5	C1-O2-C3-N4 68°; O2-C3-N4-N5 179°; C3-N4-N5-H19 161°; C9-C10-C11-C12 159°	3.9